Calculated electron affinities of radicals (isolated molecules, 298.15 K, ±0.5 kcal/mol):

radical: anion | electron affinity (kcal/mol)
O=C1C=CC=C[C]1CCO: O=c1cccc[c-]1CCO | 62.9
[O]CCC1C=CC=CC1=O: O=C1C=CC=CC1CC[O-] | 52.9
O=C1C=CC=C[C]1CO: O=c1cccc[c-]1CO | 61.3
O=C1C=CC=C[C]1OC(F)(F)F: O=c1cccc[c-]1OC(F)(F)F | 63.7